Reaction enthalpies from bond strengths (computed, gas phase, 298.15 K, bond dissociation enthalpies in kJ/mol, machine-learned potential, ±2 kJ/mol):

CCOCC(=O)O + CCl -> CC + O=C(O)COCCl: ΔH -9 kJ/mol
  broken: C-C in CCOCC(=O)O 371, C-Cl in CCl 350
  formed: C-C in CC 377, C-Cl in O=C(O)COCCl 353